**Reaction enthalpies from bond strengths, computed (isolated molecules, 298.15 K, bond dissociation enthalpies in kcal/mol, ±0.7 kcal/mol)**

COC(Cc1ccc(OC)cc1)=NCC(F)(F)F + hydrogen fluoride, F -> COc1ccc(F)cc1 + COC(C)=NCC(F)(F)F: ΔH 11.4 kcal/mol
  broken: C-C in COC(Cc1ccc(OC)cc1)=NCC(F)(F)F 97.6, F-H in hydrogen fluoride, F 136.3
  formed: C-F in COc1ccc(F)cc1 126.5, C-H in COC(C)=NCC(F)(F)F 96.0